# Reaction enthalpies from bond strengths, calculated (gas phase, 298.15 K, bond dissociation enthalpies in kcal/mol, from a machine-learned potential, ±0.6 kcal/mol)

CC(=O)Oc1cc(S(C)(=O)=O)[nH]n1 + hydrogen fluoride (F) -> CS(=O)(=O)c1cc(F)n[nH]1 + acetic acid (CC(=O)O): ΔH 2.5 kcal/mol
  broken: C-O in CC(=O)Oc1cc(S(C)(=O)=O)[nH]n1 104.7, F-H in hydrogen fluoride (F) 136.3
  formed: C-F in CS(=O)(=O)c1cc(F)n[nH]1 129.2, O-H in acetic acid (CC(=O)O) 109.3

CC(=O)Oc1cc([N+](=O)[O-])n[nH]1 + hydrogen bromide (Br) -> CC(=O)Oc1cc(Br)n[nH]1 + O=[NH+][O-]: ΔH 6.2 kcal/mol
  broken: C-N in CC(=O)Oc1cc([N+](=O)[O-])n[nH]1 73.9, Br-H in hydrogen bromide (Br) 87.2
  formed: C-Br in CC(=O)Oc1cc(Br)n[nH]1 84.5, N-H in O=[NH+][O-] 70.4

CC(=O)c1cc(-c2ccc(N)cc2)[nH]n1 + hydrogen sulfide (S) -> CC(=O)c1cc(S)[nH]n1 + aniline (Nc1ccccc1): ΔH 10.7 kcal/mol
  broken: C-C in CC(=O)c1cc(-c2ccc(N)cc2)[nH]n1 127.7, S-H in hydrogen sulfide (S) 90.9
  formed: C-S in CC(=O)c1cc(S)[nH]n1 94.3, C-H in aniline (Nc1ccccc1) 113.6

CC(=O)c1cc(C#N)n[nH]1 + water (O) -> methanol (CO) + N#Cc1cc(C=O)[nH]n1: ΔH 23.2 kcal/mol
  broken: C-C in CC(=O)c1cc(C#N)n[nH]1 89.2, O-H in water (O) 118.6
  formed: C-O in methanol (CO) 91.8, C-H in N#Cc1cc(C=O)[nH]n1 92.8

CC(=O)c1cc(C(C)=O)[nH]n1 + hydrogen bromide (Br) -> bromomethane (CBr) + CC(=O)c1cc(C=O)[nH]n1: ΔH 13.2 kcal/mol
  broken: C-C in CC(=O)c1cc(C(C)=O)[nH]n1 88.9, Br-H in hydrogen bromide (Br) 87.2
  formed: C-Br in bromomethane (CBr) 70.2, C-H in CC(=O)c1cc(C=O)[nH]n1 92.7